Vibrations, calculated (isolated molecules, harmonic)

CS[C@H]1CCCC[C@H]1C=O, C8H14OS:

Vibrational wavenumbers, cm⁻¹: 48, 76, 116, 160, 182, 185, 204, 256, 284, 357, 380, 457, 511, 548, 674, 712, 747, 784, 826, 859, 896, 934, 955, 968, 976, 995, 1053, 1070, 1099, 1105, 1113, 1164, 1226, 1240, 1264, 1302, 1321, 1327, 1334, 1357, 1370, 1389, 1392, 1398, 1423, 1474, 1487, 1491, 1492, 1495, 1506, 1781, 2910, 2975, 3010, 3014, 3027, 3041, 3043, 3047, 3076, 3081, 3090, 3104, 3129, 3146
Zero-point energy: 547.0 kJ/mol
Entropy at 298.15 K (vibrations below 60 cm^-1 counted as 60): 428.2 J/(mol K)
Rotational constants (GHz): 1.293, 1.104, 0.699

COc1cnccc1[C@H](Br)Nc1cccc2ccccc12, C17H15BrN2O:

Vibrational wavenumbers, cm⁻¹: 23, 37, 39, 55, 80, 93, 118, 156, 172, 177, 199, 227, 254, 276, 304, 313, 371, 425, 443, 462, 472, 491, 502, 523, 557, 566, 589, 604, 607, 641, 650, 659, 737, 756, 773, 783, 793, 801, 804, 845, 865, 888, 890, 911, 913, 966, 979, 980, 995, 1038, 1059, 1064, 1099, 1111, 1153, 1162, 1182, 1183, 1191, 1196, 1220, 1229, 1232, 1266, 1274, 1283, 1292, 1313, 1325, 1375, 1393, 1415, 1442, 1455, 1478, 1484, 1499, 1507, 1517, 1532, 1546, 1582, 1619, 1631, 1642, 1644, 1677, 3035, 3111, 3150, 3164, 3176, 3180, 3180, 3182, 3194, 3196, 3198, 3202, 3206, 3213, 3597
Zero-point energy: 748.0 kJ/mol
Entropy at 298.15 K (vibrations below 60 cm^-1 counted as 60): 576.6 J/(mol K)
Rotational constants (GHz): 0.412, 0.164, 0.136

O/N=C(\CCl)CC(F)F, C4H6ClF2NO:

Vibrational wavenumbers, cm⁻¹: 36, 44, 80, 125, 203, 296, 308, 345, 377, 424, 480, 561, 594, 678, 765, 853, 881, 948, 995, 1070, 1114, 1154, 1180, 1234, 1286, 1308, 1342, 1402, 1420, 1434, 1477, 1491, 1705, 3077, 3106, 3123, 3143, 3205, 3844
Zero-point energy: 281.8 kJ/mol
Entropy at 298.15 K (vibrations below 60 cm^-1 counted as 60): 411.8 J/(mol K)
Rotational constants (GHz): 1.705, 0.820, 0.642

COC(=O)C[C@](O)(C#N)[C@H]1CO1, C7H9NO4:

Vibrational wavenumbers, cm⁻¹: 33, 70, 80, 126, 142, 150, 164, 211, 244, 277, 324, 374, 388, 447, 487, 560, 603, 625, 655, 734, 787, 854, 898, 921, 942, 1007, 1032, 1064, 1092, 1130, 1172, 1179, 1186, 1203, 1219, 1253, 1273, 1304, 1390, 1411, 1458, 1479, 1485, 1498, 1507, 1530, 1770, 2282, 3068, 3074, 3132, 3134, 3142, 3160, 3192, 3244, 3672
Zero-point energy: 423.7 kJ/mol
Entropy at 298.15 K (vibrations below 60 cm^-1 counted as 60): 457.8 J/(mol K)
Rotational constants (GHz): 1.728, 0.572, 0.511

COC(=O)C[C@](O)(C#N)[C@@H]1CO1, C7H9NO4:

Vibrational wavenumbers, cm⁻¹: 33, 65, 78, 124, 150, 154, 167, 204, 222, 302, 329, 338, 382, 442, 471, 592, 605, 631, 643, 703, 778, 860, 896, 925, 936, 1005, 1032, 1064, 1100, 1143, 1173, 1179, 1186, 1192, 1218, 1252, 1268, 1303, 1393, 1417, 1455, 1468, 1485, 1498, 1507, 1536, 1769, 2287, 3063, 3073, 3128, 3136, 3146, 3160, 3191, 3229, 3687
Zero-point energy: 423.3 kJ/mol
Entropy at 298.15 K (vibrations below 60 cm^-1 counted as 60): 458.9 J/(mol K)
Rotational constants (GHz): 1.858, 0.549, 0.536

C1C[C@H]2CCSCC[C@H]2[C@@H]2CCSC[C@H]2C1, C14H24S2:

Vibrational wavenumbers, cm⁻¹: 53, 68, 89, 134, 149, 174, 208, 233, 258, 277, 290, 300, 313, 337, 358, 379, 402, 430, 448, 469, 486, 514, 590, 618, 654, 705, 713, 778, 782, 794, 820, 827, 870, 886, 907, 914, 926, 947, 978, 986, 998, 1036, 1039, 1047, 1058, 1071, 1076, 1096, 1109, 1130, 1142, 1142, 1166, 1176, 1189, 1205, 1222, 1240, 1246, 1258, 1265, 1277, 1286, 1300, 1312, 1324, 1328, 1330, 1337, 1341, 1353, 1378, 1380, 1383, 1390, 1395, 1400, 1409, 1413, 1425, 1459, 1471, 1472, 1476, 1479, 1485, 1487, 1493, 1500, 1504, 2976, 2996, 3002, 3009, 3013, 3014, 3015, 3018, 3023, 3027, 3028, 3033, 3034, 3046, 3050, 3057, 3065, 3066, 3070, 3075, 3092, 3094, 3098, 3106
Zero-point energy: 948.5 kJ/mol
Entropy at 298.15 K (vibrations below 60 cm^-1 counted as 60): 507.4 J/(mol K)
Rotational constants (GHz): 0.695, 0.272, 0.214